## Calculated electron affinities of radicals (gas phase, 298.15 K, from a machine-learned potential, ±2 kJ/mol)

radical	anion	electron affinity (kJ/mol)
CSCC#CCC[NH]	CSCC#CCC[NH-]	101.5
CN(CCO)C(=O)[CH]F	CN(CCO)C(=O)[CH-]F	184.0
COC([NH])(CC=O)OC	COC([NH-])(CC=O)OC	202.0
COC(N)([CH]C=O)OC	COC(N)([CH-]C=O)OC	235.5
CN(CC[O])C(=O)CF	CN(CC[O-])C(=O)CF	241.6